## Calculated bond strengths (gas phase, 298.15 K, some bonds left out, machine-learned potential, ±0.02 eV)

### CN(C)C1(C)Cc2cccc(CCCc3nnc(NN)[nH]3)c2C1

bond: radicals formed, bond dissociation enthalpy (eV)
N-N: CN(C)C1(C)Cc2cccc(CCCc3nnc([NH])[nH]3)c2C1 + [NH2], 2.204
N-H: CN(C)C1(C)Cc2cccc(CCCc3nnc([N]N)[nH]3)c2C1 + [H], 3.161
C-N: C[N]C + C[C]1Cc2cccc(CCCc3nnc(NN)[nH]3)c2C1, 3.256
C-N: [CH3] + C[N]C1(C)Cc2cccc(CCCc3nnc(NN)[nH]3)c2C1, 3.331
C-C: CN(C)[C]1Cc2cccc(CCCc3nnc(NN)[nH]3)c2C1 + [CH3], 3.446
N-H: CN(C)C1(C)Cc2cccc(CCCc3nnc(N[NH])[nH]3)c2C1 + [H], 3.496
C-C: [CH2]c1cccc2c1CC(C)(N(C)C)C2 + [CH2]Cc1nnc(NN)[nH]1, 3.528
C-C: [CH2]Cc1cccc2c1CC(C)(N(C)C)C2 + [CH2]c1nnc(NN)[nH]1, 3.556
N-H: CN(C)C1(C)Cc2cccc(CCCC3=NN=C(NN)[N]3)c2C1 + [H], 3.699
C-H: CN(C)C1(C)Cc2cccc(CC[CH]c3nnc(NN)[nH]3)c2C1 + [H], 3.767
C-H: CN(C)C1(C)[CH]c2cccc(CCCc3nnc(NN)[nH]3)c2C1 + [H], 3.790
C-H: CN(C)C1(C)[CH]c2c(CCCc3nnc(NN)[nH]3)cccc2C1 + [H], 3.792
C-H: CN(C)C1(C)Cc2cccc([CH]CCc3nnc(NN)[nH]3)c2C1 + [H], 3.888
C-H: [CH2]N(C)C1(C)Cc2cccc(CCCc3nnc(NN)[nH]3)c2C1 + [H], 3.950
C-N: CN(C)C1(C)Cc2cccc(CCCc3nn[c][nH]3)c2C1 + [NH]N, 4.012
C-H: CN(C)C1(C)Cc2cccc(C[CH]Cc3nnc(NN)[nH]3)c2C1 + [H], 4.184
C-H: [CH2]C1(N(C)C)Cc2cccc(CCCc3nnc(NN)[nH]3)c2C1 + [H], 4.411
C-C: CN(C)C1(C)Cc2[c]cccc2C1 + [CH2]CCc1nnc(NN)[nH]1, 4.636
C-H: CN(C)C1(C)Cc2[c]ccc(CCCc3nnc(NN)[nH]3)c2C1 + [H], 4.845
C-H: CN(C)C1(C)Cc2cc[c]c(CCCc3nnc(NN)[nH]3)c2C1 + [H], 4.845
C-H: CN(C)C1(C)Cc2c[c]cc(CCCc3nnc(NN)[nH]3)c2C1 + [H], 4.871
C-C: [CH2]CCc1cccc2c1CC(C)(N(C)C)C2 + NNc1nn[c][nH]1, 4.992

### Cc1c(S(N)(=O)=O)ccnc1[N+](=O)[O-]

N-S: Cc1c([S](=O)=O)ccnc1[N+](=O)[O-] + [NH2], 3.425
C-S: Cc1[c]ccnc1[N+](=O)[O-] + N[S](=O)=O, 3.502
C-H: [CH2]c1c(S(N)(=O)=O)ccnc1[N+](=O)[O-] + [H], 3.962
C-C: [CH3] + NS(=O)(=O)c1[c]c([N+](=O)[O-])ncc1, 4.600
N-H: Cc1c(S([NH])(=O)=O)ccnc1[N+](=O)[O-] + [H], 4.647
C-H: Cc1c(S(N)(=O)=O)c[c]nc1[N+](=O)[O-] + [H], 4.771
C-H: Cc1c(S(N)(=O)=O)[c]cnc1[N+](=O)[O-] + [H], 5.004

### C=CN(C)CC

C-N: C=C[N]CC + [CH3], 2.992
C-N: C=C[N]C + [CH2]C, 3.015
C-C: [CH2]N(C)C=C + [CH3], 3.480
C-H: [CH2]N(C=C)CC + [H], 3.944
C-H: C=CN(C)[CH]C + [H], 3.971
C-N: [CH]=C + CC[N]C, 4.137
C-H: [CH2]CN(C)C=C + [H], 4.414
C-H: C=[C]N(C)CC + [H], 4.636
C-H: [CH]=CN(C)CC + [H], 4.891

### Clc1ccc(C2CC2)[nH]1

N-H: ClC1=CC=C(C2CC2)[N]1 + [H], 3.607
C-H: Clc1ccc([C]2CC2)[nH]1 + [H], 4.154
C-Cl: [Cl] + [c]1ccc(C2CC2)[nH]1, 4.408
C-H: Clc1ccc(C2[CH]C2)[nH]1 + [H], 4.721
C-H: Clc1c[c]c(C2CC2)[nH]1 + [H], 5.178
C-H: Clc1[c]cc(C2CC2)[nH]1 + [H], 5.225
C-C: Clc1cc[c][nH]1 + [CH]1CC1, 5.226

### CSC1C=COC1

C-S: C[S] + [CH]1C=COC1, 2.469
C-S: [CH3] + [S]C1C=COC1, 3.229
C-H: CS[C]1C=COC1 + [H], 3.534
C-H: CSC1[CH]OC=C1 + [H], 4.014
C-H: [CH2]SC1C=COC1 + [H], 4.079
C-H: CSC1C=[C]OC1 + [H], 5.027
C-H: CSC1[C]=COC1 + [H], 5.175

### CC(C)C1CCCCC1F

C-C: C[CH]C + FC1[CH]CCCC1, 3.747
C-C: [CH3] + C[CH]C1CCCCC1F, 3.790
C-H: C[C](C)C1CCCCC1F + [H], 4.163
C-H: CC(C)[C]1CCCCC1F + [H], 4.215
C-H: CC(C)C1CCCC[C]1F + [H], 4.249
C-H: CC(C)C1[CH]CCCC1F + [H], 4.274
C-H: CC(C)C1CC[CH]CC1F + [H], 4.294
C-H: CC(C)C1C[CH]CCC1F + [H], 4.301
C-H: CC(C)C1CCC[CH]C1F + [H], 4.341
C-H: [CH2]C(C)C1CCCCC1F + [H], 4.387
C-F: CC(C)C1[CH]CCCC1 + [F], 4.990

### CN(C)CC=CF

C-N: C[N]C + [CH2]C=CF, 2.809
C-N: [CH3] + C[N]CC=CF, 3.431
C-H: CN(C)[CH]C=CF + [H], 3.441
C-H: [CH2]N(C)CC=CF + [H], 4.062
C-C: [CH2]N(C)C + [CH]=CF, 4.171
C-H: CN(C)C[C]=CF + [H], 4.860
C-H: CN(C)CC=[C]F + [H], 4.894
C-F: [CH]=CCN(C)C + [F], 5.376

### COS(=O)(=O)OCOC(C)=O

O-S: CO[S](=O)=O + CC(=O)OC[O], 3.536
O-S: C[O] + CC(=O)OCO[S](=O)=O, 3.664
C-O: [CH3] + CC(=O)OCOS([O])(=O)=O, 3.870
C-O: COS([O])(=O)=O + [CH2]OC(C)=O, 3.916
C-O: [CH2]OS(=O)(=O)OC + CC([O])=O, 3.983
C-O: COS(=O)(=O)OC[O] + C[C]=O, 4.168
C-C: COS(=O)(=O)OCO[C]=O + [CH3], 4.193
C-H: [CH2]C(=O)OCOS(=O)(=O)OC + [H], 4.278
C-H: [CH2]OS(=O)(=O)OCOC(C)=O + [H], 4.451
C-H: COS(=O)(=O)O[CH]OC(C)=O + [H], 4.457